Calculated isomers (gas phase, 298.15 K):

C15H12ClN3O3 (±1.3 kJ/mol):

| isomer | ΔH relative to the lowest isomer listed (kJ/mol) |
| --- | --- |
| CC(=O)c1cc(C(=O)[C@H]2[C@@H](Cl)CN[C@@H]2C#N)c2ocnc2c1 | 0 |
| CC(=O)c1cc(C(=O)[C@@H]2[C@@H](C#N)NC[C@H]2Cl)c2ocnc2c1 | 0 |
| CC(=O)c1cc(C(=O)[C@H]2[C@H](Cl)CN[C@H]2C#N)c2ocnc2c1 | 2 |
| CC(=O)c1cc(C(=O)[C@H]2[C@@H](C#N)NC[C@H]2Cl)c2ocnc2c1 | 14 |

C10H10N2O2S (±3 kJ/mol):

| isomer | ΔH relative to the lowest isomer listed (kJ/mol) |
| --- | --- |
| CS(=O)(=O)C(=N)Cc1ccc(C#N)cc1 | 0 |
| C=C[C@H](S/C=C\[N+](=O)[O-])c1ccncc1 | 309 |

C17H28F2N2O2 (±1.4 kJ/mol):

| isomer | ΔH relative to the lowest isomer listed (kJ/mol) |
| --- | --- |
| NC(F)(F)[C@H]1COC[C@H](OC[C@@]23CCC[C@@H]4CC[C@@]42CCN3)C1 | 0 |
| NC(F)(F)[C@H]1COC[C@H](OC[C@@]23CCC[C@@H]4CC[C@]42CCN3)C1 | 6 |
| NC(F)(F)[C@H]1COC[C@H](OC[C@]23CCC[C@H]4CC[C@]42CCN3)C1 | 7 |

C8H12N2O (±0.9 kJ/mol):

| isomer | ΔH relative to the lowest isomer listed (kJ/mol) |
| --- | --- |
| C=CC/N=C(\CCC#N)OC | 0 |
| C=CC/N=C(/CCC#N)OC | 13 |

C10H9NO2 (±1 kJ/mol):

| isomer | ΔH relative to the lowest isomer listed (kJ/mol) |
| --- | --- |
| N#Cc1ccc([C@H]2O[C@@H]2CO)cc1 | 0 |
| N#Cc1ccc([C@H]2O[C@H]2CO)cc1 | 10 |

C5H11NO3Si (±1.9 kJ/mol):

| isomer | ΔH relative to the lowest isomer listed (kJ/mol) |
| --- | --- |
| CC(=O)O[C@H]([SiH3])CC(N)=O | 0 |
| CC(=O)OCC(=O)NC[SiH3] | 26 |
| CC(=O)NCC(=O)OC[SiH3] | 28 |
| COC(=O)CN(C=O)C[SiH3] | 75 |
| CC(=O)OCC(=N)OC[SiH3] | 98 |
| C[Si](C)(C)O/C=C/[N+](=O)[O-] | 159 |
| C[Si](C)(C)CC(=O)[N+](=O)[O-] | 200 |
| C[Si](C)(C)[C@H]1O[C@@H]1[N+](=O)[O-] | 333 |